**Electron affinities of radicals, calculated (gas phase, 298.15 K, from a machine-learned potential, ±0.4 kcal/mol)**

| radical | anion | electron affinity (kcal/mol) |
| --- | --- | --- |
| CC#CCC(=N)[O] | CC#CCC(=N)[O-] | 67.6 |